Computed enthalpies of isomers (gas phase, 298.15 K)

C5H10N2O (±0.8 kJ/mol)

isomer: ΔH relative to the lowest isomer listed (kJ/mol)
- NC/C=N/C[C@H]1CO1: 0.0
- NC/C=N\C[C@H]1CO1: 13.1

C7H13NO2 (±0.8 kJ/mol)

- COC[C@H]1CC[C@H](N)C1=O: 0.0
- COC[C@H]1CC[C@@H](N)C1=O: 1.4

C7H12F3NO4S (±3 kJ/mol)

- CS(=O)(=O)[C@H]1CN[C@@H](OC(F)(F)F)[C@H](O)C1: 0.0
- CO[C@H]1CN[C@@H](S(C)(=O)=O)[C@@H]1OC(F)(F)F: 91.4

C11H10O4 (±3 kJ/mol)

- C=CCOC(=O)c1cccc(C(=O)O)c1: 0.0
- CC(=O)COC(=O)c1cccc(C=O)c1: 26.3
- CC(=O)OCC(=O)c1cccc(C=O)c1: 26.6
- COC(=O)c1cccc(C(=O)CC=O)c1: 41.1
- CC(=O)Oc1cccc(C(=O)CC=O)c1: 41.5
- CC(=O)Oc1ccc2cc(CO)oc2c1: 49.0
- COC(=O)C(=O)CC(=O)c1ccccc1: 53.9
- O=C(O)CC(=O)/C=C/Oc1ccccc1: 63.2
- COc1cc2ccc(OC(C)=O)cc2o1: 74.6
- C=C/C=C(/C(=O)OC(C)=O)c1ccco1: 140.5
- O=C(Cc1ccco1)OCc1ccco1: 145.0
- CC(=O)OCC(=C=O)Oc1ccccc1: 164.0

C8H17N (±1.7 kJ/mol)

- CC[C@H]1CCC[C@@H](C)N1: 0.0
- CC(C)[C@H]1CCCCN1: 14.5
- C=CCNCC(C)(C)C: 93.6
- CCC[C@H](CN)C1CC1: 110.1
- CC(C)CNCC1CC1: 126.7

C12H13FO2 (±3 kJ/mol)

- O=C(/C=C(\O)Cc1ccccc1)CCF: 0.0
- Cc1ccc(CC(=O)C(=O)CCF)cc1: 23.5
- C=C[C@H](F)O/C=C\c1ccc(OC)cc1: 170.1
- C=C[C@H](O/C=C\F)c1ccc(OC)cc1: 223.9